Computed conformers (isolated molecules, atoms numbered as in the SMILES, hydrogens last, ±0.004 eV)

N#Cc1ccc(/C=C/C[C@H]2CO2)cc1:

{"conformer": "1", "shape": "C5-C6-C7-C8 163°; C7-C8-C9-C10 -123°; C8-C9-C10-C11 -139°", "energy_above_the_lowest_ev": 0.000}
{"conformer": "2", "shape": "C5-C6-C7-C8 7°; C7-C8-C9-C10 123°; C8-C9-C10-C11 -27°", "energy_above_the_lowest_ev": 0.002}
{"conformer": "3", "shape": "C5-C6-C7-C8 18°; C7-C8-C9-C10 12°; C8-C9-C10-C11 -145°", "energy_above_the_lowest_ev": 0.013}
{"conformer": "4", "shape": "C5-C6-C7-C8 -167°; C7-C8-C9-C10 116°; C8-C9-C10-C11 93°", "energy_above_the_lowest_ev": 0.019}
{"conformer": "5", "shape": "C5-C6-C7-C8 165°; C7-C8-C9-C10 -7°; C8-C9-C10-C11 94°", "energy_above_the_lowest_ev": 0.038}

N#Cc1ccc(/C=C\C[C@H]2CO2)cc1:

{"conformer": "1", "shape": "C5-C6-C7-C8 137°; C7-C8-C9-C10 113°; C8-C9-C10-C11 -147°", "energy_above_the_lowest_ev": 0.000}
{"conformer": "2", "shape": "C5-C6-C7-C8 -137°; C7-C8-C9-C10 -108°; C8-C9-C10-C11 -15°", "energy_above_the_lowest_ev": 0.011}
{"conformer": "3", "shape": "C5-C6-C7-C8 -138°; C7-C8-C9-C10 -113°; C8-C9-C10-C11 -143°", "energy_above_the_lowest_ev": 0.055}
{"conformer": "4", "shape": "C5-C6-C7-C8 41°; C7-C8-C9-C10 135°; C8-C9-C10-C11 -146°", "energy_above_the_lowest_ev": 0.072}

N#Cc1ccc(/C=C/CS)cc1:

{"conformer": "1", "shape": "C5-C6-C7-C8 -12°; C7-C8-C9-S10 -118°; C8-C9-S10-H19 59°", "energy_above_the_lowest_ev": 0.000}
{"conformer": "2", "shape": "C5-C6-C7-C8 168°; C7-C8-C9-S10 -113°; C8-C9-S10-H19 -67°", "energy_above_the_lowest_ev": 0.049}
{"conformer": "3", "shape": "C5-C6-C7-C8 -13°; C7-C8-C9-S10 -113°; C8-C9-S10-H19 -162°", "energy_above_the_lowest_ev": 0.055}
{"conformer": "4", "shape": "C5-C6-C7-C8 169°; C7-C8-C9-S10 -2°; C8-C9-S10-H19 177°", "energy_above_the_lowest_ev": 0.095}

N#Cc1ccc(/C=C/C[SiH3])cc1:

{"conformer": "1", "shape": "C5-C6-C7-C8 164°; C7-C8-C9-Si10 -107°", "energy_above_the_lowest_ev": 0.000}
{"conformer": "2", "shape": "C5-C6-C7-C8 -13°; C7-C8-C9-Si10 0°", "energy_above_the_lowest_ev": 0.073}

N#Cc1ccc(/C=C/Cc2ccc(F)cc2)cc1:

{"conformer": "1", "shape": "C5-C6-C7-C8 164°; C7-C8-C9-C10 -1°; C8-C9-C10-C11 89°", "energy_above_the_lowest_ev": 0.000}
{"conformer": "2", "shape": "C5-C6-C7-C8 -3°; C7-C8-C9-C10 -120°; C8-C9-C10-C11 61°", "energy_above_the_lowest_ev": 0.008}
{"conformer": "3", "shape": "C5-C6-C7-C8 -6°; C7-C8-C9-C10 -119°; C8-C9-C10-C11 -114°", "energy_above_the_lowest_ev": 0.008}
{"conformer": "4", "shape": "C5-C6-C7-C8 10°; C7-C8-C9-C10 -119°; C8-C9-C10-C11 53°", "energy_above_the_lowest_ev": 0.009}
{"conformer": "5", "shape": "C5-C6-C7-C8 -14°; C7-C8-C9-C10 116°; C8-C9-C10-C11 103°", "energy_above_the_lowest_ev": 0.016}

N#Cc1ccc(/C=C/Cc2ccc(N)cc2)cc1:

{"conformer": "1", "shape": "C5-C6-C7-C8 18°; C7-C8-C9-C10 3°; C8-C9-C10-C11 88°; C12-C13-N14-H27 27°", "energy_above_the_lowest_ev": 0.000}
{"conformer": "2", "shape": "C5-C6-C7-C8 168°; C7-C8-C9-C10 0°; C8-C9-C10-C11 -93°; C12-C13-N14-H27 156°", "energy_above_the_lowest_ev": 0.002}
{"conformer": "3", "shape": "C5-C6-C7-C8 4°; C7-C8-C9-C10 120°; C8-C9-C10-C11 -56°; C12-C13-N14-H27 -157°", "energy_above_the_lowest_ev": 0.011}
{"conformer": "4", "shape": "C5-C6-C7-C8 -15°; C7-C8-C9-C10 -118°; C8-C9-C10-C11 63°; C12-C13-N14-H27 -27°", "energy_above_the_lowest_ev": 0.011}
{"conformer": "5", "shape": "C5-C6-C7-C8 -178°; C7-C8-C9-C10 -120°; C8-C9-C10-C11 -120°; C12-C13-N14-H27 27°", "energy_above_the_lowest_ev": 0.011}